# Electron affinities of radicals (calculated, gas phase, 298.15 K, ±2 kJ/mol)

| radical | anion | electron affinity (kJ/mol) |
| --- | --- | --- |
| N#Cc1cccc(CC[NH])c1 | N#Cc1cccc(CC[NH-])c1 | 129 |